**Reaction energies (calculated, gas phase, 298.15 K, ±2 kJ/mol)**

reaction: type | heat of reaction (kJ/mol)
CS(=O)(=O)C1CC1Cl + Cl (hydrogen chloride) ⇌ CS(=O)(=O)C1CC1 (methylsulfonylcyclopropane) + ClCl (chlorine): reverse of the chlorination of a saturated carbon | 111